## Enthalpies of homolysis (computed, isolated molecules, 298.15 K, some bonds left out, ±2 kJ/mol)

### CC(N)P(C)C

bond: radicals formed | enthalpy of homolysis (kJ/mol)
C-P: C[CH]N + C[P]C | 267.7
C-P: C[P]C(C)N + methyl radical ([CH3]) | 312.4
C-C: methyl radical ([CH3]) + CP(C)[CH]N | 328.3
C-N: C[CH]P(C)C + amino radical ([NH2]) | 337.9
C-H: C[C](N)P(C)C + hydrogen atom ([H]) | 365.6
C-H: [CH2]P(C)C(C)N + hydrogen atom ([H]) | 405.0
N-H: CC([NH])P(C)C + hydrogen atom ([H]) | 407.8
C-H: [CH2]C(N)P(C)C + hydrogen atom ([H]) | 417.2

### O=CC=C[N+](=O)[O-]

C-N: [CH]=CC=O + O=[N+][O-] | 284.3
C-H: O=[C]C=C[N+](=O)[O-] + hydrogen atom ([H]) | 344.1
C-C: formyl radical ([CH]=O) + [CH]=C[N+](=O)[O-] | 400.0
C-H: O=C[C]=C[N+](=O)[O-] + hydrogen atom ([H]) | 468.0
C-H: O=CC=[C][N+](=O)[O-] + hydrogen atom ([H]) | 488.8

### CC(C)C1CCN(C2CC2)C1

C-C: isopropyl radical (C[CH]C) + [CH]1CCN(C2CC2)C1 | 357.9
C-N: CC(C)C1CC[N]C1 + [CH]1CC1 | 370.1
C-C: methyl radical ([CH3]) + C[CH]C1CCN(C2CC2)C1 | 370.3
C-H: CC(C)C1[CH]N(C2CC2)CC1 + hydrogen atom ([H]) | 381.1
C-H: CC(C)C1C[CH]N(C2CC2)C1 + hydrogen atom ([H]) | 385.9
C-H: CC(C)[C]1CCN(C2CC2)C1 + hydrogen atom ([H]) | 403.3
C-H: C[C](C)C1CCN(C2CC2)C1 + hydrogen atom ([H]) | 406.8
C-H: CC(C)C1[CH]CN(C2CC2)C1 + hydrogen atom ([H]) | 409.1
C-H: CC(C)C1CCN([C]2CC2)C1 + hydrogen atom ([H]) | 414.7
C-H: [CH2]C(C)C1CCN(C2CC2)C1 + hydrogen atom ([H]) | 425.2
C-H: CC(C)C1CCN(C2[CH]C2)C1 + hydrogen atom ([H]) | 457.8

### CC(=O)NC1(O)CCCCC1C(F)F

C-C: methyl radical ([CH3]) + O=[C]NC1(O)CCCCC1C(F)F | 376.0
C-C: CC(=O)NC1(O)[CH]CCCC1 + F[CH]F | 405.8
C-N: CC([NH])=O + O[C]1CCCCC1C(F)F | 408.8
C-N: acetyl radical (C[C]=O) + [NH]C1(O)CCCCC1C(F)F | 411.0
C-H: [CH2]C(=O)NC1(O)CCCCC1C(F)F + hydrogen atom ([H]) | 411.6
C-H: CC(=O)NC1(O)CCC[CH]C1C(F)F + hydrogen atom ([H]) | 414.4
C-O: CC(=O)N[C]1CCCCC1C(F)F + hydroxyl radical ([OH]) | 415.8
C-H: CC(=O)NC1(O)C[CH]CCC1C(F)F + hydrogen atom ([H]) | 415.8
C-H: CC(=O)NC1(O)CC[CH]CC1C(F)F + hydrogen atom ([H]) | 416.1
C-H: CC(=O)NC1(O)CCCC[C]1C(F)F + hydrogen atom ([H]) | 421.5
C-H: CC(=O)NC1(O)[CH]CCCC1C(F)F + hydrogen atom ([H]) | 421.7
C-H: CC(=O)NC1(O)CCCCC1[C](F)F + hydrogen atom ([H]) | 432.7
O-H: CC(=O)NC1([O])CCCCC1C(F)F + hydrogen atom ([H]) | 467.1
C-F: CC(=O)NC1(O)CCCCC1[CH]F + fluorine atom ([F]) | 507.1